**Calculated conformers (gas phase, atoms numbered as in the SMILES, hydrogens last, ±0.1 kcal/mol)**

C#CCC(O)(OC)OC

conformer: shape, energy above the lowest (kcal/mol)
1: C2-C3-C4-O5 -64°; C3-C4-O5-H13 83°; C3-C4-O6-C7 176°; C3-C4-O8-C9 55°, 0.00
2: C2-C3-C4-O5 50°; C3-C4-O5-H13 -47°; C3-C4-O6-C7 -80°; C3-C4-O8-C9 -179°, 1.02
3: C2-C3-C4-O5 -167°; C3-C4-O5-H13 -134°; C3-C4-O6-C7 -65°; C3-C4-O8-C9 -173°, 1.82
4: C2-C3-C4-O5 -165°; C3-C4-O5-H13 -163°; C3-C4-O6-C7 -69°; C3-C4-O8-C9 -55°, 2.19

NC(=O)CC(=O)Nc1ccccc1

1: H14-N1-C2-O3 -1°; N1-C2-C4-C5 -130°; C2-C4-C5-O6 146°; C4-C5-N7-C8 -180°; C5-N7-C8-C9 6°; hydrogen bond N7-H···O3 1.91 Å, 0.00
2: H14-N1-C2-O3 8°; N1-C2-C4-C5 46°; C2-C4-C5-O6 -58°; C4-C5-N7-C8 179°; C5-N7-C8-C9 179°; hydrogen bond N1-H···O6 2.05 Å, 0.82

O=C[C@@H]1S[C@@H]2SCCCCC[C@@]23CCCC[C@@H]3[C@H]1F

1: O1-C2-C3-S4 -103°; C2 on C3 equatorial; S6 on C5 equatorial; C11 on C12 axial; C13 on C12 equatorial; C16 on C17 equatorial; F19 on C18 equatorial; C11 on C12 axial; C5 on C12 equatorial; C18 on C17 equatorial, 0.00
2: O1-C2-C3-S4 0°; C2 on C3 equatorial; S6 on C5 equatorial; C11 on C12 axial; C13 on C12 equatorial; C16 on C17 equatorial; F19 on C18 equatorial; C11 on C12 axial; C5 on C12 equatorial; C18 on C17 equatorial, 0.56
3: O1-C2-C3-S4 -105°; C2 on C3 equatorial; S6 on C5 equatorial; C11 on C12 axial; C13 on C12 equatorial; C16 on C17 equatorial; F19 on C18 equatorial; C11 on C12 axial; C5 on C12 equatorial; C18 on C17 equatorial, 0.79
4: O1-C2-C3-S4 139°, 5.90

Cn1nc(/C(=N/OCn2ncnn2)OC(N)=O)nc1C#N

1: N3-C4-C5-N6 24°; C5-N6-O7-C8 -175°; N6-O7-C8-N9 74°; O7-C8-N9-N10 71°; C4-C5-O14-C15 58°, 0.00
2: N3-C4-C5-N6 -164°; C5-N6-O7-C8 -173°; N6-O7-C8-N9 78°; O7-C8-N9-N10 72°; C4-C5-O14-C15 67°, 0.76
3: N3-C4-C5-N6 170°; C5-N6-O7-C8 -172°; N6-O7-C8-N9 76°; O7-C8-N9-N10 70°; C4-C5-O14-C15 -71°, 1.02
4: N3-C4-C5-N6 24°; C5-N6-O7-C8 178°; N6-O7-C8-N9 178°; O7-C8-N9-N10 84°; C4-C5-O14-C15 58°, 1.82

Cn1nc(/C(=N\OCn2ncnn2)OC(N)=O)nc1C#N

1: N3-C4-C5-N6 -29°; C5-N6-O7-C8 -112°; N6-O7-C8-N9 81°; O7-C8-N9-N10 -88°; C4-C5-O14-C15 -58°, 0.00
2: N3-C4-C5-N6 19°; C5-N6-O7-C8 -165°; N6-O7-C8-N9 84°; O7-C8-N9-N10 -87°; C4-C5-O14-C15 65°, 0.05
3: N3-C4-C5-N6 21°; C5-N6-O7-C8 -175°; N6-O7-C8-N9 74°; O7-C8-N9-N10 71°; C4-C5-O14-C15 64°, 0.07
4: N3-C4-C5-N6 21°; C5-N6-O7-C8 -173°; N6-O7-C8-N9 75°; O7-C8-N9-N10 71°; C4-C5-O14-C15 64°, 0.51

NC/C=C/OCCl

1: H8-N1-C2-C3 -51°; N1-C2-C3-C4 115°; C3-C4-O5-C6 -5°; C4-O5-C6-Cl7 77°, 0.00
2: H8-N1-C2-C3 176°; N1-C2-C3-C4 117°; C3-C4-O5-C6 4°; C4-O5-C6-Cl7 -76°, 0.03
3: H8-N1-C2-C3 178°; N1-C2-C3-C4 122°; C3-C4-O5-C6 -4°; C4-O5-C6-Cl7 77°, 0.07
4: H8-N1-C2-C3 -65°; N1-C2-C3-C4 -115°; C3-C4-O5-C6 -6°; C4-O5-C6-Cl7 77°, 0.19
5: H8-N1-C2-C3 177°; N1-C2-C3-C4 119°; C3-C4-O5-C6 -172°; C4-O5-C6-Cl7 73°, 0.94